Computed isomers (gas phase, 298.15 K, ±0.009 eV):

C11H19NO2:

| isomer | ΔH relative to the lowest isomer listed (eV) |
| --- | --- |
| CC[C@]1([N+](=O)[O-])CCC[C@@H]2CCC[C@H]21 | 0.090 |
| CC[C@]1([N+](=O)[O-])CCC[C@H]2CCC[C@@H]21 | 0.083 |
| CC[C@]1([N+](=O)[O-])CCC[C@H]2CCC[C@H]21 | 0.029 |
| CC[C@]1([N+](=O)[O-])CCC[C@@H]2CCC[C@@H]21 | 0.000 |

C18H15N3O:

| isomer | ΔH relative to the lowest isomer listed (eV) |
| --- | --- |
| O=C(Cc1cnn[nH]1)c1ccc(/C=C\c2ccccc2)cc1 | 0.128 |
| O=C(Cc1cnn[nH]1)c1ccc(/C=C/c2ccccc2)cc1 | 0.000 |

C12H20FN3O4S2:

| isomer | ΔH relative to the lowest isomer listed (eV) |
| --- | --- |
| CN(C)[C@H](CN(CF)S(=O)(=O)[C@H]1COCO1)c1ccsc1N | 0.007 |
| CN(C)[C@H](CN(CF)S(=O)(=O)[C@@H]1COCO1)c1ccsc1N | 0.000 |

C8H11Cl:

| isomer | ΔH relative to the lowest isomer listed (eV) |
| --- | --- |
| C=CC/C=C\C=C/CCl | 0.127 |
| C=CC/C=C/C=C\CCl | 0.062 |
| C=CC/C=C\C=C\CCl | 0.058 |
| C=CC/C=C/C=C/CCl | 0.000 |

C5H5NOS:

| isomer | ΔH relative to the lowest isomer listed (eV) |
| --- | --- |
| C#C[C@H]1NC(=O)[C@H]1S | 0.011 |
| C#C[C@H]1NC(=O)[C@@H]1S | 0.000 |

C5H8O3:

| isomer | ΔH relative to the lowest isomer listed (eV) |
| --- | --- |
| CC(=O)C/C(O)=C\O | 0.194 |
| CC(=O)C/C(O)=C/O | 0.000 |